# Computed geometry (isolated molecules, Å, at the energy minimum)

22
C9H9NO3
C 2.2784 0.4090 0.2545
C -2.2146 -1.7039 -0.2613
O 2.1847 1.0153 1.2920
H -4.7219 -1.2708 0.1767
H -2.5392 1.5663 0.5883
H 4.7166 1.8202 -1.2651
O 1.9772 -1.8328 -0.4016
H 3.5437 2.6413 -0.1944
H -2.8163 -2.5754 -0.4839
C -0.0493 -0.6600 -0.0210
C 4.0862 1.7202 -0.3900
C 1.4121 -0.8006 -0.1034
H -0.0899 1.4182 0.5389
C -2.8462 -0.4949 0.0641
C -2.0606 0.6285 0.3390
H -0.3450 -2.7093 -0.5550
O 3.1722 0.6587 -0.6980
H -4.6214 0.3525 0.5837
H 4.6767 1.4591 0.4840
N -4.2261 -0.4054 0.0556
C -0.8381 -1.7812 -0.3032
C -0.6792 0.5451 0.3000

Structure: COC(=O)C(=O)c1ccc(N)cc1

27
C9H15NO2
H 1.4774 -2.1847 0.4985
C -0.3355 -2.2879 1.6798
O 0.0234 1.2729 -0.9177
H 0.5833 -4.2728 -0.5281
H 0.2838 2.9883 -2.6991
O 1.2286 0.4737 0.8047
H -0.5737 5.2657 -2.5617
H 0.4693 -1.2265 -1.6100
N -0.1068 3.1102 0.6544
C 0.0351 -1.0625 -0.6202
C 0.1152 3.4617 -1.7409
H 0.1881 2.5490 1.4396
H 0.1425 -1.8510 2.5523
H -1.3525 -1.9001 1.5949
H -1.1910 -4.3845 1.8233
C -0.0945 -3.6045 -0.0014
H -1.0458 -1.0120 -0.7681
H -1.0460 -3.5693 -0.5338
H 0.5698 -4.2568 1.9779
C 0.5049 0.2872 -0.1444
C -0.3515 4.7050 -1.6660
C 0.4650 2.6261 -0.5488
H -0.5051 5.1850 -0.7106
H 1.5440 2.5609 -0.4152
H -1.1158 3.1290 0.6014
C -0.3135 -3.8233 1.5121
C 0.4010 -2.1791 0.3269

Structure: C=C[C@@H](N)OC(=O)CC1CCC1

10
C3H3ClO3
O -1.2138 -0.6250 -0.9146
H -2.1212 1.1018 -0.2801
H 1.8288 -0.2356 -0.4149
O 0.4574 1.5798 1.1462
O -1.6100 1.6920 0.2972
Cl 1.1331 -2.4217 -0.9600
C -0.4260 1.1194 0.4803
C 1.0390 -0.9037 -0.0779
C -0.2870 -0.2205 -0.2589
H 1.1998 -1.0865 0.9825

Structure: O=C(O)C(=O)CCl

14
C3H7ClO2S
O -0.0978 1.2380 0.9487
H 0.6837 -2.4185 1.2799
C -0.4278 0.7948 -1.4122
H -0.2559 1.8327 -1.6829
C 0.3288 0.4876 -0.1292
C 0.8208 -1.3432 1.2908
H 0.3225 -0.9078 2.1535
H -0.0697 0.1492 -2.2076
S -2.2162 0.6229 -1.1933
H -1.0654 1.2388 0.9007
H -2.2032 -0.6929 -0.9535
O 0.2424 -0.8688 0.0770
Cl 2.0550 0.9722 -0.3935
H 1.8828 -1.1049 1.3217

Structure: CO[C@@](O)(Cl)CS

20
C8H3N5O3S
O 1.2534 -0.2681 1.0672
C -2.1384 -0.2421 -1.9276
N -3.0663 1.7404 -2.4332
N -0.6529 3.1026 -0.0785
C -1.6286 3.1114 -0.9416
H 4.2552 -2.4824 3.3341
C 1.9476 -1.3523 1.5080
O -3.0731 0.3683 -2.6560
C -1.4717 0.6985 -1.1906
C -2.0995 1.9112 -1.5530
H -2.0614 -1.3088 -2.0276
C 0.2733 -0.4674 0.1714
N 2.9053 -1.1730 2.3647
O -0.0371 -1.5453 -0.2679
N 2.9496 -3.4708 2.0592
N -0.0327 1.9163 0.2776
H -2.0636 4.0748 -1.1690
C 3.4344 -2.4004 2.6389
S 1.7219 -2.9991 1.0656
C -0.4152 0.7864 -0.2419

Structure: O=C(Oc1ncns1)c1nncc2nocc12